Bond lengths and angles of C=C(O)/C=C/C#N (calculated, isolated molecules, atoms numbered as in the SMILES, hydrogens last):

| bond | length (Å) |
| --- | --- |
| C1=C2 | 1.340 |
| C2-O3 | 1.362 |
| C2-C4 | 1.453 |
| C4=C5 | 1.342 |
| C5-C6 | 1.427 |
| C6#N7 | 1.159 |
| C1-H8 | 1.078 |
| C1-H9 | 1.081 |
| O3-H10 | 0.960 |
| C4-H11 | 1.081 |
| C5-H12 | 1.080 |

| angle | value (degrees) |
| --- | --- |
| C1-C2-O3 | 124.4 |
| C1-C2-C4 | 122.2 |
| O3-C2-C4 | 113.4 |
| C2-C4-C5 | 123.0 |
| C4-C5-C6 | 121.5 |
| C5-C6-N7 | 179.2 |